Calculated bond lengths and angles (gas phase, atoms numbered as in the SMILES, hydrogens last):

CC(=O)O/C(=C/C=O)C1CC1

bond	length (Å)
C1-C2	1.497
C2=O3	1.196
C2-O4	1.369
O4-C5	1.392
C5=C6	1.342
C6-C7	1.466
C7=O8	1.215
C5-C9	1.461
C9-C10	1.514
C10-C11	1.490
C11-C9	1.515

angle	value (degrees)
C1-C2-O3	126.6
C1-C2-O4	109.6
O3-C2-O4	123.7
C2-O4-C5	118.2
O4-C5-C6	118.3
O4-C5-C9	113.7
C6-C5-C9	127.9
C5-C6-C7	125.6
C6-C7-O8	126.7
C5-C9-C10	119.1
C5-C9-C11	118.7
C10-C9-C11	58.9
C9-C10-C11	60.5
C10-C11-C9	60.5

CC(=O)O/C(=C\C=O)C1CC1

bond	length (Å)
C1-C2	1.496
C2=O3	1.198
C2-O4	1.366
O4-C5	1.398
C5=C6	1.337
C6-C7	1.465
C7=O8	1.213
C5-C9	1.470
C9-C10	1.515
C10-C11	1.498
C11-C9	1.499

angle	value (degrees)
C1-C2-O3	126.6
C1-C2-O4	110.1
O3-C2-O4	123.2
C2-O4-C5	116.7
O4-C5-C6	119.6
O4-C5-C9	113.2
C6-C5-C9	127.2
C5-C6-C7	123.6
C6-C7-O8	122.8
C5-C9-C10	118.9
C5-C9-C11	121.2
C10-C9-C11	59.6
C9-C10-C11	59.7
C10-C11-C9	60.7

N#C[C@@H](NC(=O)c1ccccc1)C(F)(F)F

bond	length (Å)
N1#C2	1.155
C2-C3	1.470
C3-N4	1.433
N4-C5	1.377
C5=O6	1.215
C5-C7	1.490
C7:C8	1.395
C8:C9	1.390
C9:C10	1.390
C10:C11	1.392
C11:C12	1.388
C3-C13	1.528
C13-F14	1.327
C13-F15	1.335
C13-F16	1.329
C12:C7	1.394

angle	value (degrees)
N1-C2-C3	177.9
C2-C3-N4	111.9
C2-C3-C13	110.0
N4-C3-C13	110.7
C3-N4-C5	119.7
N4-C5-O6	121.5
N4-C5-C7	115.6
O6-C5-C7	122.9
C5-C7-C8	122.8
C5-C7-C12	117.3
C8-C7-C12	119.9
C7-C8-C9	120.0
C8-C9-C10	120.0
C9-C10-C11	120.1

FC/C=C/S

bond	length (Å)
F1-C2	1.394
C2-C3	1.486
C3=C4	1.335
C4-S5	1.747

angle	value (degrees)
F1-C2-C3	110.2
C2-C3-C4	121.8
C3-C4-S5	127.5

FC/C=C\S

bond	length (Å)
F1-C2	1.390
C2-C3	1.487
C3=C4	1.335
C4-S5	1.758

angle	value (degrees)
F1-C2-C3	109.2
C2-C3-C4	124.9
C3-C4-S5	123.5

C=C[C@@H](CO)OC(=O)CC(F)(F)F

bond	length (Å)
C1=C2	1.330
C2-C3	1.495
C3-C4	1.518
C4-O5	1.409
C3-O6	1.441
O6-C7	1.342
C7=O8	1.199
C7-C9	1.513
C9-C10	1.510
C10-F11	1.333
C10-F12	1.335
C10-F13	1.340

angle	value (degrees)
C1-C2-C3	125.3
C2-C3-C4	112.0
C2-C3-O6	111.7
C4-C3-O6	104.8
C3-C4-O5	112.0
C3-O6-C7	116.7
O6-C7-O8	125.3
O6-C7-C9	110.2
O8-C7-C9	124.4
C7-C9-C10	112.1
C9-C10-F11	111.8
C9-C10-F12	110.3
C9-C10-F13	112.3
F11-C10-F12	107.7